**Isomers, computed (isolated molecules, 298.15 K)**

**C5H3BrF2N2 (±0.5 kcal/mol)**

| isomer | ΔH relative to the lowest isomer listed (kcal/mol) |
| --- | --- |
| FC(F)c1cncc(Br)n1 | 3.9 |
| FC(F)c1nccc(Br)n1 | 0.0 |

**C5H6N2O3 (±0.2 kcal/mol)**

| isomer | ΔH relative to the lowest isomer listed (kcal/mol) |
| --- | --- |
| C#CCC/C(=N/O)[N+](=O)[O-] | 1.4 |
| C#CCC/C(=N\O)[N+](=O)[O-] | 0.0 |

**C7H5F2NO (±0.5 kcal/mol)**

| isomer | ΔH relative to the lowest isomer listed (kcal/mol) |
| --- | --- |
| O=Cc1cnccc1C(F)F | 0.0 |
| C=C/C=C(\C#N)C(=O)C(F)F | 25.7 |
| CC#Cc1cc(C(F)F)no1 | 59.2 |
| C=C/C=C(/C(=O)C#N)C(F)F | 28.2 |
| N#CCc1ccc(C(F)F)o1 | 11.0 |